Relaxed molecules, calculated positions (Å). Atoms in the order of the SMILES, hydrogens last

FC(F)(F)/C=C/C=C\C=C/S

18
FC(F)(F)/C=C/C=C\C=C/S
F 0.103 3.052 3.264
C -0.739 2.141 2.752
F -1.977 2.539 3.083
F -0.511 0.989 3.390
C -0.585 2.029 1.277
C -0.262 0.886 0.663
C -0.121 0.789 -0.774
C 0.201 -0.332 -1.457
C 0.467 -1.633 -0.890
C 0.783 -2.719 -1.621
S 0.919 -2.710 -3.367
H -0.755 2.948 0.733
H -0.105 0.001 1.264
H -0.294 1.698 -1.337
H 0.266 -0.249 -2.537
H 0.416 -1.762 0.181
H 0.971 -3.665 -1.137
H 1.223 -4.004 -3.487

C5=C6 E: C2 and C7 on opposite sides
C7=C8 Z: C6 and C9 on the same side
C9=C10 Z: C8 and S11 on the same side

C[S@@](=O)c1cc(S)n[nH]1

15
C[S@@](=O)c1cc(S)n[nH]1
C -1.246 0.376 2.195
S -1.639 1.042 0.574
O -1.211 2.463 0.570
C -0.350 0.202 -0.307
C -0.097 -1.105 -0.670
C 1.092 -1.012 -1.425
S 1.943 -2.348 -2.171
N 1.527 0.242 -1.527
N 0.625 0.962 -0.835
H -1.374 -0.705 2.168
H -0.222 0.647 2.443
H -1.947 0.824 2.894
H -0.674 -1.982 -0.440
H 2.878 -1.569 -2.723
H 0.694 1.962 -0.745

CC(=O)N/C=C/C(=O)OCC(C)C

28
CC(=O)N/C=C/C(=O)OCC(C)C
C 0.187 5.279 -2.586
C -0.567 4.024 -2.237
O -1.602 3.691 -2.765
N 0.040 3.255 -1.259
C -0.477 2.052 -0.828
C 0.091 1.288 0.113
C -0.550 0.024 0.494
O -1.580 -0.412 0.039
O 0.177 -0.603 1.441
C -0.343 -1.869 1.881
C 0.048 -3.004 0.952
C 1.560 -3.126 0.837
C -0.573 -4.295 1.470
H 1.062 5.024 -3.184
H -0.462 5.925 -3.167
H 0.524 5.802 -1.693
H 0.896 3.587 -0.852
H -1.397 1.759 -1.313
H 1.010 1.562 0.612
H -1.426 -1.796 1.966
H 0.094 -2.017 2.868
H -0.374 -2.781 -0.030
H 1.999 -3.362 1.809
H 1.830 -3.924 0.146
H 2.008 -2.201 0.479
H -0.328 -5.129 0.814
H -1.658 -4.219 1.529
H -0.192 -4.533 2.465

C5=C6 E: N4 and C7 on opposite sides